Isomers of C10H8 (calculated, isolated molecules, 298.15 K, machine-learned potential, ±0.5 kcal/mol):

| isomer | relative enthalpy (kcal/mol) |
| --- | --- |
| naphthalene (c1ccc2ccccc2c1) | 0.0 |
| C#C/C=C/c1ccccc1 | 56.0 |
| C#Cc1cccc(C=C)c1 | 56.7 |
| C#C\C=C/C=C/C=C\C#C | 114.8 |